Heats of reaction (calculated, gas phase, 298.15 K, from a machine-learned potential, ±2 kJ/mol)

reaction: type | reaction enthalpy (kJ/mol)
ClCC1(Cl)COOO1 + Cl -> ClCC1COOO1 + ClCl: reverse of the chlorination of a saturated carbon | 116.0
C=C1COOO1 + Cl -> ClCC1COOO1: reverse of the loss of hydrogen chloride | -55.5
CC1COOO1 + CCl -> ClCC1COOO1 + C: reverse of the exchange of groups with methane | -13.4
ClCC1OOOC1Cl + Cl -> ClCC1COOO1 + ClCl: reverse of the chlorination of a saturated carbon | 115.5
OCC1COOO1 + Cl -> ClCC1COOO1 + O: reverse of the exchange of chlorine for hydroxyl | -18.4